Enthalpies of isomers (calculated, isolated molecules, 298.15 K, from a machine-learned potential, ±0.8 kJ/mol):

C13H19BrN5O3P

| isomer | relative enthalpy (kJ/mol) |
| --- | --- |
| CP(C)[C@H]1C[C@H](Br)NC[C@@H]1C(=O)c1nc(C=O)n(/C=N\O)c1N | 21.3 |
| CP(C)[C@H]1C[C@H](Br)NC[C@H]1C(=O)c1nc(C=O)n(/C=N\O)c1N | 14.0 |
| CP(C)[C@H]1C[C@H](Br)NC[C@@H]1C(=O)c1nc(C=O)n(/C=N/O)c1N | 3.8 |
| CP(C)[C@H]1C[C@H](Br)NC[C@H]1C(=O)c1nc(C=O)n(/C=N/O)c1N | 0.0 |

C7H13NO

| isomer | relative enthalpy (kJ/mol) |
| --- | --- |
| C=C[C@H]1OCCC[C@H]1N | 2.1 |
| C=C[C@H]1OCCC[C@@H]1N | 0.0 |

C5H8N2O2

| isomer | relative enthalpy (kJ/mol) |
| --- | --- |
| C=C(/C=C\CN)[N+](=O)[O-] | 5.0 |
| C=C(/C=C/CN)[N+](=O)[O-] | 0.0 |

C7H9ClO3

| isomer | relative enthalpy (kJ/mol) |
| --- | --- |
| C=C[C@H](Cl)O/C=C/CC(=O)O | 5.0 |
| C=C[C@H](Cl)O/C=C\CC(=O)O | 0.0 |